Calculated conformers of CS(=O)(=O)CC(=O)c1ccc(NN)c2nc(F)cnc12 (gas phase, atoms numbered as in the SMILES, hydrogens last, machine-learned potential, ±0.4 kJ/mol)

conformer,shape,relative energy (kJ/mol)
1,C1-S2-C5-C6 -67°; S2-C5-C6-O7 97°; C5-C6-C8-C9 164°; C10-C11-N12-N13 13°; C11-N12-N13-H29 45°,0.0
2,C1-S2-C5-C6 -63°; S2-C5-C6-O7 98°; C5-C6-C8-C9 161°; C10-C11-N12-N13 16°; C11-N12-N13-H29 -138°,0.8
3,C1-S2-C5-C6 -166°; S2-C5-C6-O7 114°; C5-C6-C8-C9 143°; C10-C11-N12-N13 -17°; C11-N12-N13-H29 76°,8.6
4,C1-S2-C5-C6 -166°; S2-C5-C6-O7 114°; C5-C6-C8-C9 143°; C10-C11-N12-N13 14°; C11-N12-N13-H29 44°,8.9